Calculated reaction energies (gas phase, 298.15 K, ±2 kJ/mol)

reaction	type	ΔH (kJ/mol)
Cc1ccc2c(C)c[nH]c2c1 + nitric acid, O[N+](=O)[O-] = Cc1ccc2c(C)c([N+](=O)[O-])[nH]c2c1 + water, O	nitration of the aromatic ring with nitric acid	-132.2
Cc1ccc2c(C)c[nH]c2c1 + chlorine, ClCl = Cc1c[nH]c2cc(CCl)ccc12 + hydrogen chloride, Cl	chlorination of a saturated carbon	-117.3
Cc1ccc2c(C)c[nH]c2c1 + chlorine, ClCl = Cc1ccc2c(CCl)c[nH]c2c1 + hydrogen chloride, Cl	chlorination of a saturated carbon	-117.8
Cc1ccc2c(C)c[nH]c2c1 + chlorine, ClCl = Cc1ccc2c(C)c(Cl)[nH]c2c1 + hydrogen chloride, Cl	chlorination of the aromatic ring	-120.1
Cc1ccc2c(C)c[nH]c2c1 + chlorine, ClCl = Cc1cc(Cl)c2c(C)c[nH]c2c1 + hydrogen chloride, Cl	chlorination of the aromatic ring	-124.8
Cc1ccc2c(C)c[nH]c2c1 + nitric acid, O[N+](=O)[O-] = Cc1cc2[nH]cc(C)c2cc1[N+](=O)[O-] + water, O	nitration of the aromatic ring with nitric acid	-127.3
CN(C=C[SiH3])CN + hydrogen chloride, Cl = CN(CN)CC([SiH3])Cl	addition of hydrogen chloride to the C=C bond	-14.9
CN(C=C[SiH3])CN + chlorine, ClCl = NCN(C=C[SiH3])CCl + hydrogen chloride, Cl	chlorination of a saturated carbon	-133.1
CN(C=C[SiH3])CN + hydrogen chloride, Cl = CN(CN)C(Cl)C[SiH3]	addition of hydrogen chloride to the C=C bond	-50.4
CN(C=C[SiH3])CN + 1,3-butadiene, C=CC=C = CN(CN)C1CC=CCC1[SiH3]	Diels-Alder reaction with 1,3-butadiene	-119.7
CN(C=C[SiH3])CN + hydrogen, [H][H] = CN(CN)CC[SiH3]	hydrogenation of the C=C bond	-84.4
CN(C=C[SiH3])CN + water, O = CN(CN)CC(O)[SiH3]	addition of water to the C=C bond	8.1
CN(C=C[SiH3])CN + water, O = CN(CN)C(O)C[SiH3]	addition of water to the C=C bond	-24.9
CN(C=C[SiH3])CN + chlorine, ClCl = CN(C=C[SiH3])C(N)Cl + hydrogen chloride, Cl	chlorination of a saturated carbon	-140.5
C=CC1NCCO1 + water, O = OCCC1NCCO1	addition of water to the C=C bond	-51.4
C=CC1NCCO1 + hydrogen, [H][H] = CCC1NCCO1	hydrogenation of the C=C bond	-133.3
C=CC1NCCO1 + hydrogen chloride, Cl = ClCCC1NCCO1	addition of hydrogen chloride to the C=C bond	-68.2
C=CC1NCCO1 + chlorine, ClCl = C=CC1NCC(Cl)O1 + hydrogen chloride, Cl	chlorination of a saturated carbon	-148.0
C=CC1NCCO1 + hydrogen chloride, Cl = CC(Cl)C1NCCO1	addition of hydrogen chloride to the C=C bond	-79.3
C=CC1NCCO1 + 1,3-butadiene, C=CC=C = C1=CCC(C2NCCO2)CC1	Diels-Alder reaction with 1,3-butadiene	-172.3
C=CC1NCCO1 + methane, C = ethylene, C=C + CC1NCCO1	exchange of groups with methane	13.1
C=CC1NCCO1 + hydrogen bromide, Br = BrCCC1NCCO1	addition of hydrogen bromide to the C=C bond	-77.4
FCN=CCC1CC1 + hydrogen, [H][H] = CCCCC=NCF	opening of the three-membered ring with hydrogen	-152.6
FCN=CCC1CC1 + chlorine, ClCl = FCN=CCC1CC1Cl + hydrogen chloride, Cl	chlorination of a saturated carbon	-116.5
FCN=CCC1CC1 + chlorine, ClCl = FCN=CC(Cl)C1CC1 + hydrogen chloride, Cl	chlorination of a saturated carbon	-125.2
FCN=CCC1CC1 + hydrogen, [H][H] = CC(C)CC=NCF	opening of the three-membered ring with hydrogen	-159.2
FCN=CCC1CC1 + methane, C = C=NCF + ethylcyclopropane, CCC1CC1	exchange of groups with methane	33.3
FCN=CCC1CC1 + hydrogen, [H][H] = FCNCCC1CC1	hydrogenation of the C=N bond	-98.9
FCN=CCC1CC1 + methane, C = methylcyclopropane, CC1CC1 + CC=NCF	exchange of groups with methane	9.5
Oc1nc(Br)cs1 + hydrogen chloride, Cl = Oc1nc(Cl)cs1 + hydrogen bromide, Br	exchange of bromine for chlorine	3.9
Oc1nc(Br)cs1 + chlorine, ClCl = Oc1nc(Br)c(Cl)s1 + hydrogen chloride, Cl	chlorination of the aromatic ring	-99.4
Oc1nc(Br)cs1 + nitric acid, O[N+](=O)[O-] = O=[N+]([O-])c1sc(O)nc1Br + water, O	nitration of the aromatic ring with nitric acid	-91.1
O=[N+]([O-])CC=NCCc1ccccc1 + nitric acid, O[N+](=O)[O-] = O=[N+]([O-])CC=NCCc1ccccc1[N+](=O)[O-] + water, O	nitration of the aromatic ring with nitric acid	-118.7
O=[N+]([O-])CC=NCCc1ccccc1 + chlorine, ClCl = O=[N+]([O-])CC=NCC(Cl)c1ccccc1 + hydrogen chloride, Cl	chlorination of a saturated carbon	-120.3
O=[N+]([O-])CC=NCCc1ccccc1 + chlorine, ClCl = O=[N+]([O-])CC=NCCc1ccc(Cl)cc1 + hydrogen chloride, Cl	chlorination of the aromatic ring	-122.6
O=[N+]([O-])CC=NCCc1ccccc1 + 3 hydrogen, [H][H] = NCC=NCCc1ccccc1 + 2 water, O	reduction of the nitro group with hydrogen	-439.1
O=[N+]([O-])CC=NCCc1ccccc1 + hydrogen, [H][H] = O=[N+]([O-])CCNCCc1ccccc1	hydrogenation of the C=N bond	-90.2
O=[N+]([O-])CC=NCCc1ccccc1 + chlorine, ClCl = O=[N+]([O-])CC=NC(Cl)Cc1ccccc1 + hydrogen chloride, Cl	chlorination of a saturated carbon	-131.7
O=[N+]([O-])CC=NCCc1ccccc1 + nitric acid, O[N+](=O)[O-] = O=[N+]([O-])CC=NCCc1ccc([N+](=O)[O-])cc1 + water, O	nitration of the aromatic ring with nitric acid	-127.7
O=[N+]([O-])CC=NCCc1ccccc1 + methane, C = CCN=CC[N+](=O)[O-] + toluene, Cc1ccccc1	exchange of groups with methane	19.9